Bond dissociation enthalpies (calculated, isolated molecules, 298.15 K, from a machine-learned potential, ±0.02 eV)

**N#CCc1ccco1 (2-cyanomethylfuran)**

bond: radicals formed, bond dissociation enthalpy (eV)
C-H: N#C[CH]c1ccco1 + [H] (hydrogen atom), 3.376
C-C: [CH2]C#N + [c]1ccco1, 4.417
C-C: [C]#N + [CH2]c1ccco1, 4.418
C-H: N#CCc1cc[c]o1 + [H] (hydrogen atom), 5.150
C-H: N#CCc1[c]cco1 + [H] (hydrogen atom), 5.182
C-H: N#CCc1c[c]co1 + [H] (hydrogen atom), 5.213

**COc1cccc(F)n1**

C-O: [CH3] (methyl radical) + [O]c1cccc(F)n1, 3.139
C-H: [CH2]Oc1cccc(F)n1 + [H] (hydrogen atom), 4.279
C-O: C[O] (methoxy radical) + Fc1ccc[c]n1, 4.584
C-H: COc1c[c]cc(F)n1 + [H] (hydrogen atom), 4.905
C-H: COc1[c]ccc(F)n1 + [H] (hydrogen atom), 5.040
C-H: COc1cc[c]c(F)n1 + [H] (hydrogen atom), 5.055
C-F: COc1ccc[c]n1 + [F] (fluorine atom), 5.500

**CC(C)(S)CC=O**

C-S: C[C](C)CC=O + [SH] (sulfanyl radical), 3.097
C-C: C[C](C)S + [CH2]C=O, 3.256
C-C: [CH2]C(C)(C)S + [CH]=O (formyl radical), 3.526
C-C: [CH3] (methyl radical) + C[C](S)CC=O, 3.580
S-H: CC(C)([S])CC=O + [H] (hydrogen atom), 3.813
C-H: CC(C)(S)C[C]=O + [H] (hydrogen atom), 3.832
C-H: CC(C)(S)[CH]C=O + [H] (hydrogen atom), 3.976
C-H: [CH2]C(C)(S)CC=O + [H] (hydrogen atom), 4.392

**CC(=O)c1cocc1F**

C-C: [CH3] (methyl radical) + O=[C]c1cocc1F, 3.741
C-H: [CH2]C(=O)c1cocc1F + [H] (hydrogen atom), 4.165
C-C: C[C]=O (acetyl radical) + Fc1[c]coc1, 4.587
C-H: CC(=O)c1[c]occ1F + [H] (hydrogen atom), 5.232
C-H: CC(=O)c1co[c]c1F + [H] (hydrogen atom), 5.297
C-F: CC(=O)c1[c]coc1 + [F] (fluorine atom), 5.484

**CC(C)(Cl)CO**

C-C: C[C](C)Cl + [CH2]O, 3.723
C-Cl: C[C](C)CO + [Cl] (chlorine atom), 3.772
C-C: [CH3] (methyl radical) + C[C](Cl)CO, 3.882
C-H: CC(C)(Cl)[CH]O + [H] (hydrogen atom), 4.139
C-O: [CH2]C(C)(C)Cl + [OH] (hydroxyl radical), 4.141
C-H: [CH2]C(C)(Cl)CO + [H] (hydrogen atom), 4.398
O-H: CC(C)(Cl)C[O] + [H] (hydrogen atom), 4.599

**CCC=NCO**

C-N: CCC=[N] + [CH2]O, 3.222
C-C: [CH3] (methyl radical) + [CH2]C=NCO, 3.411
C-H: CCC=N[CH]O + [H] (hydrogen atom), 3.420
C-O: [CH2]N=CCC + [OH] (hydroxyl radical), 3.698
C-H: C[CH]C=NCO + [H] (hydrogen atom), 3.765
C-C: [CH2]C (ethyl radical) + [CH]=NCO, 3.911
C-H: CC[C]=NCO + [H] (hydrogen atom), 4.197
C-H: [CH2]CC=NCO + [H] (hydrogen atom), 4.398
O-H: CCC=NC[O] + [H] (hydrogen atom), 4.498

**ClCc1cccs1 (2-chloromethylthiophene)**

C-Cl: [Cl] (chlorine atom) + [CH2]c1cccs1, 2.962
C-H: Cl[CH]c1cccs1 + [H] (hydrogen atom), 3.643
C-C: [CH2]Cl + [c]1cccs1, 4.559
C-H: ClCc1c[c]cs1 + [H] (hydrogen atom), 5.017
C-H: ClCc1[c]ccs1 + [H] (hydrogen atom), 5.020
C-H: ClCc1cc[c]s1 + [H] (hydrogen atom), 5.106

**C=CCC1CCCC1=O**

C-C: [CH2]C=C (allyl radical) + O=C1[CH]CCC1, 2.912
C-H: C=C[CH]C1CCCC1=O + [H] (hydrogen atom), 3.737
C-H: C=CC[C]1CCCC1=O + [H] (hydrogen atom), 3.819
C-H: C=CCC1CC[CH]C1=O + [H] (hydrogen atom), 3.994
C-H: C=CCC1C[CH]CC1=O + [H] (hydrogen atom), 4.278
C-H: C=CCC1[CH]CCC1=O + [H] (hydrogen atom), 4.298
C-C: [CH]=C (vinyl radical) + [CH2]C1CCCC1=O, 4.368
C-H: C=[C]CC1CCCC1=O + [H] (hydrogen atom), 4.676
C-H: [CH]=CCC1CCCC1=O + [H] (hydrogen atom), 4.821